Distorted molecules, calculated positions (Å) and forces (eV/Å, ±0.009). Atoms in the order of the SMILES, hydrogens last

C[Si](C)(C)CCc1ccccc1:

Energy above the relaxed shape: 0.794 eV

C1: at (2.638, -1.131, 1.900); force (5.093, 0.678, -3.029)
Si2: at (1.515, -0.206, 0.835); force (-1.248, 0.450, -0.271)
C3: at (1.430, -0.926, -0.887); force (0.131, -0.073, 0.052)
C4: at (1.956, 1.610, 0.741); force (0.122, -0.067, 0.097)
C5: at (-0.105, -0.414, 1.772); force (-0.344, 0.240, -0.218)
C6: at (-1.268, 0.509, 1.367); force (-0.073, -0.073, 0.058)
C7: at (-1.673, 0.349, -0.074); force (0.022, 0.031, 0.025)
C8: at (-1.513, 1.389, -0.987); force (-0.032, -0.049, -0.056)
C9: at (-1.837, 1.219, -2.332); force (0.023, 0.015, 0.047)
C10: at (-2.330, 0.000, -2.780); force (0.009, 0.024, 0.010)
C11: at (-2.508, -1.042, -1.874); force (-0.001, -0.017, 0.007)
C12: at (-2.183, -0.867, -0.536); force (-0.009, -0.010, -0.004)
H13: at (2.587, -2.175, 1.892); force (-0.608, -1.576, 0.414)
H14: at (2.935, -0.712, 2.810); force (-0.140, 0.443, 1.667)
H15: at (3.804, -1.043, 1.311); force (-2.992, -0.076, 1.268)
H16: at (1.154, -1.982, -0.856); force (-0.004, 0.010, 0.004)
H17: at (0.699, -0.412, -1.512); force (0.008, 0.022, 0.051)
H18: at (2.405, -0.854, -1.374); force (0.006, -0.008, -0.024)
H19: at (1.236, 2.167, 0.140); force (-0.012, -0.049, -0.002)
H20: at (1.985, 2.062, 1.735); force (-0.005, -0.005, -0.028)
H21: at (2.938, 1.744, 0.287); force (0.022, 0.025, -0.009)
H22: at (0.111, -0.261, 2.834); force (0.037, 0.009, -0.024)
H23: at (-0.420, -1.459, 1.682); force (0.026, 0.008, -0.010)
H24: at (-0.988, 1.549, 1.541); force (0.005, 0.010, 0.005)
H25: at (-2.131, 0.307, 2.007); force (-0.034, 0.025, -0.009)
H26: at (-1.129, 2.341, -0.645); force (0.008, 0.022, 0.007)
H27: at (-1.701, 2.038, -3.024); force (-0.006, -0.004, -0.007)
H28: at (-2.579, -0.137, -3.822); force (-0.007, -0.003, -0.024)
H29: at (-2.900, -1.991, -2.213); force (0.000, -0.001, 0.000)
H30: at (-2.322, -1.684, 0.161); force (0.003, 0.000, 0.000)

Br/C=N\COc1ccccc1:

Energy above the relaxed shape: 6.669 eV

Br1: at (0.094, -1.009, 4.698); force (-1.033, 0.699, -0.190)
C2: at (0.275, -1.748, 2.971); force (6.955, -5.040, 1.247)
N3: at (0.013, -1.554, 1.765); force (-0.363, -0.375, 2.127)
C4: at (-0.972, -0.573, 1.720); force (-2.686, 3.622, 1.694)
O5: at (-1.415, -0.420, 0.456); force (-0.770, 0.868, -2.970)
C6: at (-0.559, 0.180, -0.450); force (-11.589, -2.247, -4.109)
C7: at (-1.022, 0.429, -1.860); force (-8.666, -5.214, 8.462)
C8: at (-0.263, 0.831, -2.731); force (3.462, 2.573, -6.714)
C9: at (1.004, 1.116, -2.475); force (6.198, 1.993, 1.389)
C10: at (1.594, 0.989, -1.210); force (-6.478, -0.920, -5.132)
C11: at (0.615, 0.427, -0.421); force (15.758, 1.205, 9.397)
H12: at (1.321, -2.606, 3.213); force (-3.423, 2.322, -1.011)
H13: at (-1.987, -0.874, 2.353); force (2.713, 0.885, -1.391)
H14: at (-0.541, 0.513, 2.067); force (-0.952, -2.515, -0.221)
H15: at (-2.019, 0.013, -2.110); force (0.392, 0.704, 0.328)
H16: at (-0.433, 1.029, -3.749); force (-1.434, -0.279, -1.082)
H17: at (1.564, 1.503, -3.291); force (0.682, 0.313, -0.501)
H18: at (2.505, 1.285, -0.996); force (4.064, 0.935, 1.332)
H19: at (1.387, 0.176, 0.733); force (-2.828, 0.470, -2.656)